Calculated vibrations (gas phase, harmonic):

**C#C[C@@H]1CCCC[C@]([C@@H](Br)Oc2nnon2)([N+](=O)[O-])C1, C11H13BrN4O4**

Frequencies (harmonic, cm-1): 30, 33, 52, 57, 64, 91, 101, 129, 131, 173, 186, 205, 234, 247, 266, 297, 304, 357, 368, 388, 399, 444, 465, 511, 525, 544, 602, 634, 645, 652, 655, 708, 744, 752, 761, 781, 821, 830, 859, 867, 882, 912, 937, 945, 1008, 1017, 1041, 1049, 1068, 1104, 1107, 1119, 1124, 1165, 1192, 1202, 1252, 1266, 1275, 1314, 1329, 1332, 1340, 1361, 1376, 1385, 1392, 1398, 1402, 1416, 1429, 1473, 1484, 1492, 1495, 1497, 1510, 1612, 1624, 2172, 3017, 3020, 3043, 3054, 3055, 3078, 3082, 3086, 3104, 3108, 3138, 3158, 3462
Zero-point energy: 651 kJ/mol
Entropy at 298.15 K (vibrations below 60 cm^-1 counted as 60): 589.6 J/(mol K)
Rotational constants (GHz): 0.428, 0.186, 0.178

**CC(=O)Nc1ccc2cc(N(C)C)oc2c1, C12H14N2O2**

Frequencies (harmonic, cm-1): 35, 42, 53, 73, 100, 105, 180, 181, 212, 238, 245, 288, 313, 328, 369, 399, 409, 443, 498, 516, 562, 580, 608, 645, 661, 663, 690, 736, 762, 806, 812, 857, 903, 928, 941, 969, 973, 1010, 1025, 1056, 1085, 1129, 1145, 1159, 1176, 1180, 1215, 1249, 1266, 1284, 1294, 1339, 1389, 1401, 1407, 1447, 1466, 1472, 1479, 1496, 1498, 1505, 1510, 1523, 1534, 1563, 1643, 1657, 1674, 1752, 2983, 2990, 3055, 3095, 3106, 3134, 3141, 3154, 3165, 3168, 3199, 3260, 3273, 3647
Zero-point energy: 643 kJ/mol
Entropy at 298.15 K (vibrations below 60 cm^-1 counted as 60): 518.8 J/(mol K)
Rotational constants (GHz): 1.416, 0.243, 0.209

**CC(C)(C)c1c[nH]c2cc(CN)ccc12, C13H18N2**

Frequencies (harmonic, cm-1): 42, 58, 78, 126, 144, 214, 218, 228, 236, 259, 293, 300, 307, 336, 342, 358, 392, 399, 437, 475, 505, 533, 579, 628, 651, 676, 762, 780, 803, 811, 829, 848, 866, 888, 912, 944, 952, 960, 965, 970, 1032, 1053, 1058, 1096, 1116, 1148, 1160, 1174, 1214, 1246, 1249, 1276, 1301, 1334, 1358, 1364, 1380, 1394, 1398, 1399, 1426, 1434, 1485, 1490, 1491, 1495, 1499, 1508, 1510, 1525, 1541, 1592, 1614, 1666, 1673, 3026, 3029, 3033, 3048, 3095, 3102, 3103, 3105, 3108, 3120, 3123, 3162, 3165, 3198, 3262, 3488, 3570, 3693
Zero-point energy: 755 kJ/mol
Entropy at 298.15 K (vibrations below 60 cm^-1 counted as 60): 499.3 J/(mol K)
Rotational constants (GHz): 1.383, 0.332, 0.292

**NC(=O)[C@@H]1CC[C@@H](CCO)C1, C8H15NO2**

Frequencies (harmonic, cm-1): 29, 47, 72, 92, 181, 187, 198, 240, 291, 331, 366, 380, 439, 490, 552, 568, 606, 691, 742, 777, 818, 844, 895, 921, 940, 964, 983, 1011, 1051, 1081, 1091, 1110, 1125, 1135, 1168, 1196, 1215, 1236, 1274, 1284, 1296, 1313, 1331, 1342, 1359, 1374, 1395, 1421, 1423, 1425, 1480, 1482, 1496, 1512, 1518, 1628, 1756, 3012, 3017, 3026, 3029, 3045, 3053, 3066, 3073, 3097, 3101, 3109, 3114, 3608, 3748, 3820
Zero-point energy: 605 kJ/mol
Entropy at 298.15 K (vibrations below 60 cm^-1 counted as 60): 449.2 J/(mol K)
Rotational constants (GHz): 1.799, 0.698, 0.560

**CNc1cc(NC)c2ccccc2c1, C12H14N2**

Frequencies (harmonic, cm-1): 84, 89, 122, 164, 177, 210, 215, 233, 285, 306, 321, 376, 424, 437, 467, 486, 530, 548, 565, 628, 638, 655, 696, 748, 777, 785, 817, 833, 869, 900, 958, 979, 989, 1028, 1058, 1092, 1134, 1151, 1156, 1164, 1177, 1188, 1202, 1224, 1263, 1279, 1320, 1387, 1401, 1435, 1457, 1463, 1474, 1487, 1495, 1498, 1520, 1523, 1533, 1548, 1572, 1636, 1651, 1682, 2995, 2998, 3081, 3082, 3136, 3137, 3172, 3180, 3189, 3192, 3202, 3206, 3618, 3623
Zero-point energy: 624 kJ/mol
Entropy at 298.15 K (vibrations below 60 cm^-1 counted as 60): 455.1 J/(mol K)
Rotational constants (GHz): 0.861, 0.614, 0.361